Calculated bonds broken and formed (gas phase, 298.15 K, bond dissociation enthalpies in kJ/mol, machine-learned potential, ±2 kJ/mol):

O=Cc1csc(Br)n1 + ClCl (chlorine) -> O=Cc1nc(Br)sc1Cl + Cl (hydrogen chloride)
Broken: C-H in O=Cc1csc(Br)n1 502.1, Cl-Cl in ClCl (chlorine) 242.0
Formed: C-Cl in O=Cc1nc(Br)sc1Cl 406.0, H-Cl in Cl (hydrogen chloride) 431.1
ΔH = 744.1 - 837.1 = -93.0 kJ/mol

CC(C)(C)CC(=O)OCO + N (ammonia) -> CC(C)(C)CN + O=COCO
Broken: C-C in CC(C)(C)CC(=O)OCO 396.8, N-H in N (ammonia) 448.6
Formed: C-N in CC(C)(C)CN 360.2, C-H in O=COCO 417.2
ΔH = 845.4 - 777.4 = 68.0 kJ/mol